# Reaction thermochemistry, calculated (gas phase, 298.15 K, ±0.8 kcal/mol)

{"reaction": "O=C(C=CCS)CCc1ccccc1 + Br → O=C(CCc1ccccc1)CC(Br)CS", "type": "addition of hydrogen bromide to the C=C bond", "reaction_enthalpy_kcal_per_mol": -17.0}
{"reaction": "O=C(C=CCS)CCc1ccccc1 + CO → COC(O)(C=CCS)CCc1ccccc1", "type": "addition of methanol to the carbonyl group", "reaction_enthalpy_kcal_per_mol": -5.2}
{"reaction": "O=C(C=CCS)CCc1ccccc1 + BrBr → O=C(CCc1ccccc1)C(Br)C(Br)CS", "type": "addition of bromine to the C=C bond", "reaction_enthalpy_kcal_per_mol": -24.5}
{"reaction": "O=C(C=CCS)CCc1ccccc1 + Cl → O=C(CCc1ccccc1)CC(Cl)CS", "type": "addition of hydrogen chloride to the C=C bond", "reaction_enthalpy_kcal_per_mol": -13.3}
{"reaction": "O=C(C=CCS)CCc1ccccc1 + Cl → O=C(CCc1ccccc1)C(Cl)CCS", "type": "addition of hydrogen chloride to the C=C bond", "reaction_enthalpy_kcal_per_mol": -12.4}
{"reaction": "O=C(C=CCS)CCc1ccccc1 + Br → O=C(CCc1ccccc1)C(Br)CCS", "type": "addition of hydrogen bromide to the C=C bond", "reaction_enthalpy_kcal_per_mol": -15.6}
{"reaction": "O=C(C=CCS)CCc1ccccc1 + O[N+](=O)[O-] → O=C(C=CCS)CCc1cccc([N+](=O)[O-])c1 + O", "type": "nitration of the aromatic ring with nitric acid", "reaction_enthalpy_kcal_per_mol": -29.8}
{"reaction": "O=C(C=CCS)CCc1ccccc1 + C#N → N#CC(O)(C=CCS)CCc1ccccc1", "type": "addition of hydrogen cyanide to the carbonyl group", "reaction_enthalpy_kcal_per_mol": -6.2}
{"reaction": "CCOc1nnc(C(=O)Nc2nnno2)[nH]1 + O → CCOc1nnc(C(=O)O)[nH]1 + Nc1nnno1", "type": "hydrolysis of the C(=O)-N bond", "reaction_enthalpy_kcal_per_mol": -1.6}
{"reaction": "CCOc1nnc(C(=O)Nc2nnno2)[nH]1 + ClCl → O=C(Nc1nnno1)c1nnc(OCCCl)[nH]1 + Cl", "type": "chlorination of a saturated carbon", "reaction_enthalpy_kcal_per_mol": -26.3}
{"reaction": "CCOc1nnc(C(=O)Nc2nnno2)[nH]1 + ClCl → CC(Cl)Oc1nnc(C(=O)Nc2nnno2)[nH]1 + Cl", "type": "chlorination of a saturated carbon", "reaction_enthalpy_kcal_per_mol": -29.6}
{"reaction": "CCOc1nnc(C(=O)Nc2nnno2)[nH]1 + C → CC + COc1nnc(C(=O)Nc2nnno2)[nH]1", "type": "exchange of groups with methane", "reaction_enthalpy_kcal_per_mol": 6.2}
{"reaction": "O=C(CS)SCCF + ClCl → O=C(CS)SC(Cl)CF + Cl", "type": "chlorination of a saturated carbon", "reaction_enthalpy_kcal_per_mol": -24.6}
{"reaction": "O=C(CS)SCCF + OO → O=C(CS)S(=O)CCF + O", "type": "oxidation of the sulfur atom with hydrogen peroxide", "reaction_enthalpy_kcal_per_mol": -43.2}
{"reaction": "O=C(CS)SCCF + ClCl → O=C(CS)SCC(F)Cl + Cl", "type": "chlorination of a saturated carbon", "reaction_enthalpy_kcal_per_mol": -30.4}
{"reaction": "O=C(CS)SCCF + C → CCF + CSC(=O)CS", "type": "exchange of groups with methane", "reaction_enthalpy_kcal_per_mol": 2.1}
{"reaction": "O=C(CS)SCCF + C → CC(=O)SCCF + CS", "type": "exchange of groups with methane", "reaction_enthalpy_kcal_per_mol": 1.5}